Relaxed molecules: calculated positions (Å); atoms in the order of the SMILES, hydrogens last

**CC#CC(=S)C[S@](C)=O**

{"atoms": ["C", "C", "C", "C", "S", "C", "S", "C", "O", "H", "H", "H", "H", "H", "H", "H", "H"],
 "positions": [[3.0, 0.82, -1.26], [2.0, 0.42, -0.29], [1.15, 0.08, 0.5], [0.08, -0.27, 1.37], [0.13, -1.59, 2.32], [-1.12, 0.62, 1.31], [-2.1, 0.47, -0.25], [-2.23, -1.32, -0.29], [-1.24, 0.86, -1.39], [3.63, -0.02, -1.54], [3.64, 1.6, -0.84], [2.52, 1.22, -2.15], [-0.84, 1.67, 1.32], [-1.81, 0.39, 2.11], [-2.67, -1.67, 0.64], [-1.25, -1.75, -0.45], [-2.89, -1.55, -1.13]]}

Bonds of each atom but hydrogen, with their lengths:
C1: C2 1.45, H10 1.09, H11 1.09, H12 1.09
C2: C1 1.45, C3 1.21
C3: C2 1.21, C4 1.42
C4: C3 1.42, S5 1.63, C6 1.50
S5: C4 1.63
C6: C4 1.50, S7 1.85, H13 1.09, H14 1.08
S7: C6 1.85, C8 1.80, O9 1.48
C8: S7 1.80, H15 1.09, H16 1.08, H17 1.09
O9: S7 1.48

**O=C(/C=C\[C@H](O)CF)C1CC1**

{"atoms": ["O", "C", "C", "C", "C", "O", "C", "F", "C", "C", "C", "H", "H", "H", "H", "H", "H", "H", "H", "H", "H", "H"],
 "positions": [[-0.76, -0.96, 0.37], [0.43, -0.68, 0.36], [1.01, 0.33, -0.55], [0.29, 1.26, -1.2], [-1.21, 1.42, -1.16], [-1.89, 0.33, -1.74], [-1.64, 2.63, -1.95], [-1.0, 3.76, -1.45], [1.38, -1.35, 1.29], [1.09, -2.81, 1.61], [0.83, -1.77, 2.63], [2.08, 0.33, -0.65], [0.84, 1.97, -1.81], [-1.51, 1.55, -0.11], [-1.74, -0.4, -1.14], [-2.72, 2.78, -1.86], [-1.36, 2.52, -3.0], [2.41, -1.04, 1.24], [0.24, -3.23, 1.1], [1.95, -3.45, 1.73], [-0.2, -1.5, 2.81], [1.5, -1.69, 3.47]]}

Bonds of each atom but hydrogen, with their lengths:
O1: C2 1.22
C2: O1 1.22, C3 1.48, C9 1.49
C3: C2 1.48, C4 1.34, H12 1.07
C4: C3 1.34, C5 1.51, H13 1.09
C5: C4 1.51, O6 1.41, C7 1.51, H14 1.10
O6: C5 1.41, H15 0.96
C7: C5 1.51, F8 1.39, H16 1.09, H17 1.09
F8: C7 1.39
C9: C2 1.49, C10 1.52, C11 1.51, H18 1.08
C10: C9 1.52, C11 1.48, H19 1.08, H20 1.08
C11: C9 1.51, C10 1.48, H21 1.08, H22 1.08

**N#CC/C=C\[C@H]1C[C@@H]1CCO**

{"atoms": ["N", "C", "C", "C", "C", "C", "C", "C", "C", "C", "O", "H", "H", "H", "H", "H", "H", "H", "H", "H", "H", "H", "H", "H"],
 "positions": [[3.18, -1.24, 1.22], [2.65, -1.37, 0.19], [1.94, -1.49, -1.08], [0.62, -2.2, -0.92], [-0.56, -1.59, -0.83], [-0.8, -0.14, -0.87], [-2.2, 0.39, -1.05], [-1.53, 0.5, 0.29], [-1.03, 1.81, 0.82], [0.2, 1.66, 1.69], [1.29, 1.29, 0.86], [2.59, -2.03, -1.78], [1.81, -0.48, -1.47], [0.67, -3.28, -0.82], [-1.44, -2.21, -0.68], [-0.01, 0.48, -1.27], [-2.32, 1.3, -1.62], [-2.99, -0.33, -1.16], [-1.88, -0.2, 1.04], [-0.79, 2.48, -0.01], [-1.82, 2.3, 1.4], [0.42, 2.61, 2.2], [0.02, 0.9, 2.46], [1.95, 0.82, 1.39]]}

Bonds of each atom but hydrogen, with their lengths:
N1: C2 1.17
C2: N1 1.17, C3 1.46
C3: C2 1.46, C4 1.51, H12 1.10, H13 1.09
C4: C3 1.51, C5 1.33, H14 1.09
C5: C4 1.33, C6 1.47, H15 1.09
C6: C5 1.47, C7 1.51, C8 1.51, H16 1.08
C7: C6 1.51, C8 1.50, H17 1.08, H18 1.07
C8: C6 1.51, C7 1.50, C9 1.50, H19 1.08
C9: C8 1.50, C10 1.51, H20 1.09, H21 1.10
C10: C9 1.51, O11 1.42, H22 1.10, H23 1.10
O11: C10 1.42, H24 0.97